Tautomers (computed, gas phase, 298.15 K, ±0.4 kcal/mol)

tautomer A: tautomer B | ΔH (A to B) (kcal/mol) | ΔG (A to B) (kcal/mol)
O=C1C=NC(Cl)=NC1: Oc1cnc(Cl)nc1 | -20.7 | -20.0